# Calculated bond lengths and angles (gas phase, atoms numbered as in the SMILES, hydrogens last)

## CC(=O)C[C@@H]1C[C@@H]1/C=C/C(=O)O

{"bond": "C1-C2", "length_angstrom": 1.505}
{"bond": "C2=O3", "length_angstrom": 1.210}
{"bond": "C2-C4", "length_angstrom": 1.518}
{"bond": "C4-C5", "length_angstrom": 1.502}
{"bond": "C5-C6", "length_angstrom": 1.492}
{"bond": "C6-C7", "length_angstrom": 1.516}
{"bond": "C7-C8", "length_angstrom": 1.462}
{"bond": "C8=C9", "length_angstrom": 1.337}
{"bond": "C9-C10", "length_angstrom": 1.471}
{"bond": "C10=O11", "length_angstrom": 1.208}
{"bond": "C10-O12", "length_angstrom": 1.350}
{"bond": "C7-C5", "length_angstrom": 1.518}

{"angle": "C1-C2-O3", "value_degrees": 122.3}
{"angle": "C1-C2-C4", "value_degrees": 116.3}
{"angle": "O3-C2-C4", "value_degrees": 121.4}
{"angle": "C2-C4-C5", "value_degrees": 112.7}
{"angle": "C4-C5-C6", "value_degrees": 120.8}
{"angle": "C4-C5-C7", "value_degrees": 120.0}
{"angle": "C6-C5-C7", "value_degrees": 60.5}
{"angle": "C5-C6-C7", "value_degrees": 60.6}
{"angle": "C6-C7-C8", "value_degrees": 119.4}
{"angle": "C6-C7-C5", "value_degrees": 58.9}
{"angle": "C8-C7-C5", "value_degrees": 119.4}
{"angle": "C7-C8-C9", "value_degrees": 124.9}
{"angle": "C8-C9-C10", "value_degrees": 119.6}
{"angle": "C9-C10-O11", "value_degrees": 126.2}

## CC(=O)C[C@@H]1C[C@@H]1/C=C/CC#N

{"bond": "C1-C2", "length_angstrom": 1.505}
{"bond": "C2=O3", "length_angstrom": 1.211}
{"bond": "C2-C4", "length_angstrom": 1.518}
{"bond": "C4-C5", "length_angstrom": 1.504}
{"bond": "C5-C6", "length_angstrom": 1.497}
{"bond": "C6-C7", "length_angstrom": 1.512}
{"bond": "C7-C8", "length_angstrom": 1.469}
{"bond": "C8=C9", "length_angstrom": 1.333}
{"bond": "C9-C10", "length_angstrom": 1.506}
{"bond": "C10-C11", "length_angstrom": 1.462}
{"bond": "C11#N12", "length_angstrom": 1.156}
{"bond": "C7-C5", "length_angstrom": 1.514}

{"angle": "C1-C2-O3", "value_degrees": 122.4}
{"angle": "C1-C2-C4", "value_degrees": 116.1}
{"angle": "O3-C2-C4", "value_degrees": 121.5}
{"angle": "C2-C4-C5", "value_degrees": 113.0}
{"angle": "C4-C5-C6", "value_degrees": 120.1}
{"angle": "C4-C5-C7", "value_degrees": 119.5}
{"angle": "C6-C5-C7", "value_degrees": 60.3}
{"angle": "C5-C6-C7", "value_degrees": 60.4}
{"angle": "C6-C7-C8", "value_degrees": 120.1}
{"angle": "C6-C7-C5", "value_degrees": 59.3}
{"angle": "C8-C7-C5", "value_degrees": 119.1}
{"angle": "C7-C8-C9", "value_degrees": 124.4}
{"angle": "C8-C9-C10", "value_degrees": 124.5}
{"angle": "C9-C10-C11", "value_degrees": 112.4}

## CC(=O)C[C@@H]1C[C@H]1/C=C/CC#N

{"bond": "C1-C2", "length_angstrom": 1.507}
{"bond": "C2=O3", "length_angstrom": 1.212}
{"bond": "C2-C4", "length_angstrom": 1.517}
{"bond": "C4-C5", "length_angstrom": 1.499}
{"bond": "C5-C6", "length_angstrom": 1.503}
{"bond": "C6-C7", "length_angstrom": 1.510}
{"bond": "C7-C8", "length_angstrom": 1.482}
{"bond": "C8=C9", "length_angstrom": 1.332}
{"bond": "C9-C10", "length_angstrom": 1.505}
{"bond": "C10-C11", "length_angstrom": 1.462}
{"bond": "C11#N12", "length_angstrom": 1.156}
{"bond": "C7-C5", "length_angstrom": 1.497}

{"angle": "C1-C2-O3", "value_degrees": 121.9}
{"angle": "C1-C2-C4", "value_degrees": 116.3}
{"angle": "O3-C2-C4", "value_degrees": 121.8}
{"angle": "C2-C4-C5", "value_degrees": 112.7}
{"angle": "C4-C5-C6", "value_degrees": 120.7}
{"angle": "C4-C5-C7", "value_degrees": 119.7}
{"angle": "C6-C5-C7", "value_degrees": 60.4}
{"angle": "C5-C6-C7", "value_degrees": 59.6}
{"angle": "C6-C7-C8", "value_degrees": 120.8}
{"angle": "C6-C7-C5", "value_degrees": 60.0}
{"angle": "C8-C7-C5", "value_degrees": 121.1}
{"angle": "C7-C8-C9", "value_degrees": 123.2}
{"angle": "C8-C9-C10", "value_degrees": 125.1}
{"angle": "C9-C10-C11", "value_degrees": 113.5}

## CC(=O)C[C@@H]1C[C@@H]1/C=C/Cc1ccccc1

{"bond": "C1-C2", "length_angstrom": 1.508}
{"bond": "C2=O3", "length_angstrom": 1.211}
{"bond": "C2-C4", "length_angstrom": 1.515}
{"bond": "C4-C5", "length_angstrom": 1.500}
{"bond": "C5-C6", "length_angstrom": 1.503}
{"bond": "C6-C7", "length_angstrom": 1.503}
{"bond": "C7-C8", "length_angstrom": 1.478}
{"bond": "C8=C9", "length_angstrom": 1.334}
{"bond": "C9-C10", "length_angstrom": 1.502}
{"bond": "C10-C11", "length_angstrom": 1.510}
{"bond": "C11:C12", "length_angstrom": 1.393}
{"bond": "C12:C13", "length_angstrom": 1.392}
{"bond": "C13:C14", "length_angstrom": 1.389}
{"bond": "C14:C15", "length_angstrom": 1.392}
{"bond": "C15:C16", "length_angstrom": 1.389}
{"bond": "C7-C5", "length_angstrom": 1.514}
{"bond": "C16:C11", "length_angstrom": 1.396}

{"angle": "C1-C2-O3", "value_degrees": 121.9}
{"angle": "C1-C2-C4", "value_degrees": 115.8}
{"angle": "O3-C2-C4", "value_degrees": 122.3}
{"angle": "C2-C4-C5", "value_degrees": 114.0}
{"angle": "C4-C5-C6", "value_degrees": 119.2}
{"angle": "C4-C5-C7", "value_degrees": 120.2}
{"angle": "C6-C5-C7", "value_degrees": 59.7}
{"angle": "C5-C6-C7", "value_degrees": 60.5}
{"angle": "C6-C7-C8", "value_degrees": 123.2}
{"angle": "C6-C7-C5", "value_degrees": 59.8}
{"angle": "C8-C7-C5", "value_degrees": 120.3}
{"angle": "C7-C8-C9", "value_degrees": 126.5}
{"angle": "C8-C9-C10", "value_degrees": 123.6}
{"angle": "C9-C10-C11", "value_degrees": 110.9}

## CC(=O)C[C@@H]1C[C@H]1/C=C/Cc1ccccc1

{"bond": "C1-C2", "length_angstrom": 1.507}
{"bond": "C2=O3", "length_angstrom": 1.212}
{"bond": "C2-C4", "length_angstrom": 1.517}
{"bond": "C4-C5", "length_angstrom": 1.508}
{"bond": "C5-C6", "length_angstrom": 1.497}
{"bond": "C6-C7", "length_angstrom": 1.512}
{"bond": "C7-C8", "length_angstrom": 1.472}
{"bond": "C8=C9", "length_angstrom": 1.334}
{"bond": "C9-C10", "length_angstrom": 1.506}
{"bond": "C10-C11", "length_angstrom": 1.502}
{"bond": "C11:C12", "length_angstrom": 1.394}
{"bond": "C12:C13", "length_angstrom": 1.390}
{"bond": "C13:C14", "length_angstrom": 1.391}
{"bond": "C14:C15", "length_angstrom": 1.391}
{"bond": "C15:C16", "length_angstrom": 1.391}
{"bond": "C7-C5", "length_angstrom": 1.511}
{"bond": "C16:C11", "length_angstrom": 1.394}

{"angle": "C1-C2-O3", "value_degrees": 121.7}
{"angle": "C1-C2-C4", "value_degrees": 117.2}
{"angle": "O3-C2-C4", "value_degrees": 121.1}
{"angle": "C2-C4-C5", "value_degrees": 112.8}
{"angle": "C4-C5-C6", "value_degrees": 120.3}
{"angle": "C4-C5-C7", "value_degrees": 118.3}
{"angle": "C6-C5-C7", "value_degrees": 60.3}
{"angle": "C5-C6-C7", "value_degrees": 60.3}
{"angle": "C6-C7-C8", "value_degrees": 119.6}
{"angle": "C6-C7-C5", "value_degrees": 59.4}
{"angle": "C8-C7-C5", "value_degrees": 118.9}
{"angle": "C7-C8-C9", "value_degrees": 124.3}
{"angle": "C8-C9-C10", "value_degrees": 125.5}
{"angle": "C9-C10-C11", "value_degrees": 114.1}